**Bond strengths of O=C(O)C(NOC(F)(F)F)C1CC1 (computed, isolated molecules, 298.15 K, from a machine-learned potential, ±0.02 eV)**

bond  radicals formed                                    bond dissociation enthalpy (eV)
C-O   O=[C]C(NOC(F)(F)F)C1CC1 + hydroxyl radical ([OH])  4.718
C-C   O=[C]O + FC(F)(F)ON[CH]C1CC1                       3.693
C-N   O=C(O)[CH]C1CC1 + [NH]OC(F)(F)F                    2.786
N-O   [NH]C(C(=O)O)C1CC1 + [O]C(F)(F)F                   2.862
C-O   [O]NC(C(=O)O)C1CC1 + F[C](F)F                      3.181
C-F   O=C(O)C(NO[C](F)F)C1CC1 + fluorine atom ([F])      5.567
C-C   O=C(O)[CH]NOC(F)(F)F + [CH]1CC1                    3.708
O-H   [O]C(=O)C(NOC(F)(F)F)C1CC1 + hydrogen atom ([H])   4.763
C-H   O=C(O)[C](NOC(F)(F)F)C1CC1 + hydrogen atom ([H])   3.630
N-H   O=C(O)C([N]OC(F)(F)F)C1CC1 + hydrogen atom ([H])   3.832
C-H   O=C(O)C(NOC(F)(F)F)[C]1CC1 + hydrogen atom ([H])   4.602
C-H   O=C(O)C(NOC(F)(F)F)C1[CH]C1 + hydrogen atom ([H])  4.681